# Reaction enthalpies from bond strengths (calculated, isolated molecules, 298.15 K, bond dissociation enthalpies in kJ/mol, machine-learned potential, ±2 kJ/mol)

C=CCOC(=O)CCC(=O)O + Br → O=C(O)CCC(=O)OCBr + C=C
Broken: C-C in C=CCOC(=O)CCC(=O)O 417.0, Br-H in Br 364.7
Formed: C-Br in O=C(O)CCC(=O)OCBr 286.5, C-H in C=C 462.1
ΔH = 781.7 - 748.6 = 33.1 kJ/mol

C=CCOC(=O)CCCl + F → C=CC(F)OC(=O)CCCl + [H][H]
Broken: C-H in C=CCOC(=O)CCCl 349.6, F-H in F 570.3
Formed: C-F in C=CC(F)OC(=O)CCCl 423.7, H-H in [H][H] 435.4
ΔH = 919.9 - 859.1 = 60.8 kJ/mol